Reaction thermochemistry, calculated (gas phase, 298.15 K, ±2 kJ/mol):

reaction,heat of reaction (kJ/mol),ΔG (kJ/mol)
ON1CC(S)OCC1Cl + Cl = ON1CCOC(S)C1 + ClCl,135.0,131.2
ON1CCOC(Cl)C1 + Cl = ON1CCOCC1 + ClCl,134.0,131.4
SC1CN(Cl)CC(Cl)O1 + Cl = SC1CN(Cl)CCO1 + ClCl,127.7,126.2
SC1CN(S)C(Cl)CO1 + Cl = SC1CN(S)CCO1 + ClCl,144.9,143.2
BrN1C=CCC1 + Br = BrC1CCN(Br)C1,-56.4,-10.9
ClC1CC(Br)CN1 + Cl = BrC1CCNC1 + ClCl,144.2,141.3